Calculated positions (Å) and forces (meV/Å, ±9), a distorted molecule. Atoms in the order of the SMILES, hydrogens last

CC(=O)N/C=C/C=C/CO

Energy above the relaxed shape: 374 meV

atom,x (Å),y (Å),z (Å),Fx (meV/Å),Fy (meV/Å),Fz (meV/Å)
C1,4.383,0.914,-0.540,845,-207,-905
C2,2.934,1.148,-0.847,-1615,1575,-1129
O3,2.527,2.091,-1.567,1002,-2200,1626
N4,2.040,0.250,-0.240,2536,2417,-1691
C5,0.715,0.399,-0.388,-1220,444,-659
C6,-0.170,-0.419,0.137,-721,-2637,2176
C7,-1.609,-0.305,0.013,961,1112,-1178
C8,-2.496,-1.131,0.531,-1460,97,315
C9,-3.982,-0.943,0.351,215,128,859
O10,-4.664,-0.729,1.598,129,-173,-20
H11,5.007,1.074,-1.456,-732,-146,747
H12,4.587,-0.089,-0.158,-113,76,-62
H13,4.741,1.623,0.194,-111,237,185
H14,2.469,-0.409,0.330,236,-1394,1099
H15,0.402,1.209,-1.028,213,188,-2
H16,0.174,-1.301,0.790,-351,1364,-1012
H17,-1.945,0.509,-0.633,-88,-107,154
H18,-2.188,-1.909,1.195,134,-541,252
H19,-4.436,-1.836,-0.039,-173,-413,-231
H20,-4.221,-0.122,-0.310,231,215,-384
H21,-4.280,0.034,2.036,81,-32,-140